Computed reaction enthalpies from bond strengths (gas phase, 298.15 K, bond dissociation enthalpies in kJ/mol, ±1.9 kJ/mol):

O=CCC#CCO + water, O → O=C(O)CC#CCO + hydrogen, [H][H]; broken C-H in O=CCC#CCO 376, O-H in water, O 496; formed C-O in O=C(O)CC#CCO 457, H-H in hydrogen, [H][H] 435; ΔH 872 - 892 = -20 kJ/mol

O=CCC#CCS + hydrogen fluoride, F → O=CF + CC#CCS; broken C-C in O=CCC#CCS 295, F-H in hydrogen fluoride, F 570; formed C-F in O=CF 504, C-H in CC#CCS 380; ΔH 865 - 884 = -19 kJ/mol

O=[N+]([O-])CC#CCCO + chlorine, ClCl → hydrogen chloride, Cl + O=[N+]([O-])C(Cl)C#CCCO; broken H-C in O=[N+]([O-])CC#CCCO 362, Cl-Cl in chlorine, ClCl 242; formed H-Cl in hydrogen chloride, Cl 431, C-Cl in O=[N+]([O-])C(Cl)C#CCCO 263; ΔH 604 - 694 = -90 kJ/mol

OCC#CCBr + chlorine, ClCl → ClCBr + OCC#CCl; broken C-C in OCC#CCBr 510, Cl-Cl in chlorine, ClCl 242; formed C-Cl in ClCBr 333, C-Cl in OCC#CCl 459; ΔH 752 - 792 = -40 kJ/mol

OCC#CCF + bromine, BrBr → OCC#CBr + FCBr; broken C-C in OCC#CCF 516, Br-Br in bromine, BrBr 192; formed C-Br in OCC#CBr 400, C-Br in FCBr 292; ΔH 708 - 692 = 16 kJ/mol